Bond dissociation enthalpy by substituent (computed, isolated molecules, 298.15 K, ±0.6 kcal/mol)

substituent,molecule,product,bond dissociation enthalpy (kcal/mol)
cyclobutyl,COc1ccc(C(CC=O)CC2CCC2)cc1,COc1ccc(C(C[C]=O)CC2CCC2)cc1 + [H],89.0
isopropenyl,C=C(C)CC(CC=O)c1ccc(OC)cc1,C=C(C)CC(C[C]=O)c1ccc(OC)cc1 + [H],89.1
methoxy,COCC(CC=O)c1ccc(OC)cc1,COCC(C[C]=O)c1ccc(OC)cc1 + [H],89.1
mercapto,COc1ccc(C(CS)CC=O)cc1,COc1ccc(C(CS)C[C]=O)cc1 + [H],89.2
2-thienyl,COc1ccc(C(CC=O)Cc2cccs2)cc1,COc1ccc(C(C[C]=O)Cc2cccs2)cc1 + [H],89.2